## Computed geometry of CC(=O)[C@@H]1C[C@@H]2CC[C@@H](F)[C@H]21, C9H13FO (isolated molecules, Å, at the energy minimum)

Rotational constants (GHz): 2.041, 0.703, 0.640

24
C9H13FO
C -0.6826 1.9409 0.1060
C 0.8528 -0.3773 -0.5236
H -2.7297 1.9809 0.8745
H 2.0512 -2.2250 -3.2079
H 1.8071 0.0648 -0.2362
H -0.4005 -2.0294 0.2216
C 0.3501 -1.3472 0.6212
C -0.3533 0.4948 -0.1406
F 0.4375 2.6223 0.5873
H -2.4194 -0.2836 1.4909
H 1.0980 -1.8943 1.1890
H 2.4476 -2.3955 -1.4746
H -1.6411 0.3576 2.9420
H 2.9902 -0.9779 -2.3550
H 0.5273 0.4383 1.7778
C 0.9096 -0.9657 -1.9073
C -1.6056 0.3441 1.8546
H -1.0527 2.5108 -0.7428
H -1.2205 0.0525 -0.6428
O -0.0258 -0.8799 -2.6739
H -1.5096 2.5542 2.0007
C 2.1756 -1.6981 -2.2672
C -1.7263 1.7935 1.2528
C -0.2798 -0.0811 1.2536